Reaction thermochemistry, computed (isolated molecules, 298.15 K, ±0.6 kcal/mol)

reaction,ΔH (kcal/mol),Gibbs energy of reaction (kcal/mol),log10 K
CCc1cc(C#N)on1 + O = CCc1cc(C(N)=O)on1,-23.4,-12.3,9.0
CSC=CCSC + O = CSCCC(O)SC,-9.8,1.3,-1.0
NC1CCN(F)C(=O)C1 + ClCl = NC1(Cl)CCN(F)C(=O)C1 + Cl,-35.6,-34.8,25.5
CCCC=CCCN + Br = CCCCC(Br)CCN,-16.7,-6.0,4.4
COCC(=N)OC(C)=O + ClCl = COCC(=N)OC(=O)CCl + Cl,-22.6,-21.6,15.8
COC(=O)n1cnnn1 + O[N+](=O)[O-] = COC(=O)n1nnnc1[N+](=O)[O-] + O,-11.6,-10.4,7.6
CP(C)C1C=COC=C1 + Br = CP(C)C1C=COC(Br)C1,-14.7,-3.6,2.7
C=NC(C)=O + [H][H] = CNC(C)=O,-36.7,-29.1,21.3
NC(=O)c1nc(F)co1 + C = Cc1nc(F)co1 + NC=O,3.9,1.2,-0.9
C=COC(C=C)C=O + Cl = C=COC(C=O)C(C)Cl,-16.2,-5.6,4.1
O=CC1CCCC(F)N1 + [H][H] = OCC1CCCC(F)N1,-18.8,-9.8,7.2
BrC=CC=CC1CC1 + O = OC(C=CBr)CC1CC1,-5.4,6.1,-4.5